Effects of one substituent (calculated, gas phase, 298.15 K, ±2 kJ/mol):

Bond dissociation enthalpy:

substituent: molecule; product; bond dissociation enthalpy (kJ/mol)
H: CC(=O)N(C)CC(C)(C)C; C[N]C(C)=O + [CH2]C(C)(C)C; 375.9
fluoro: CN(CC(C)(C)C)C(=O)CF; C[N]C(=O)CF + [CH2]C(C)(C)C; 378.1
methoxycarbonyl: COC(=O)CC(=O)N(C)CC(C)(C)C; C[N]C(=O)CC(=O)OC + [CH2]C(C)(C)C; 380.4
acetamido: CC(=O)NCC(=O)N(C)CC(C)(C)C; C[N]C(=O)CNC(C)=O + [CH2]C(C)(C)C; 384.3
carboxy: CN(CC(C)(C)C)C(=O)CC(=O)O; C[N]C(=O)CC(=O)O + [CH2]C(C)(C)C; 385.1

H: CC(=O)CC(=O)N=[N+]=[N-]; CC(=O)[CH]C(=O)N=[N+]=[N-] + [H]; 382.8
formyl: [N-]=[N+]=NC(=O)CC(=O)CC=O; [N-]=[N+]=NC(=O)[CH]C(=O)CC=O + [H]; 382.9
isopropyl: CC(C)CC(=O)CC(=O)N=[N+]=[N-]; CC(C)CC(=O)[CH]C(=O)N=[N+]=[N-] + [H]; 385.2
cyano: N#CCC(=O)CC(=O)N=[N+]=[N-]; N#CCC(=O)[CH]C(=O)N=[N+]=[N-] + [H]; 390.9
acetamido: CC(=O)NCC(=O)CC(=O)N=[N+]=[N-]; CC(=O)NCC(=O)[CH]C(=O)N=[N+]=[N-] + [H]; 392.2

Hydrolysis of the C(=O)-O bond with O:

substituent: molecule; product; reaction enthalpy (kJ/mol)
amino: C=CCOC(=O)c1cccc(N)c1; C=CCO + Nc1cccc(C(=O)O)c1; 16.0
isopropyl: C=CCOC(=O)c1cccc(C(C)C)c1; C=CCO + CC(C)c1cccc(C(=O)O)c1; 16.1
acetyl: C=CCOC(=O)c1cccc(C(C)=O)c1; C=CCO + CC(=O)c1cccc(C(=O)O)c1; 17.0
chloro: C=CCOC(=O)c1cccc(Cl)c1; C=CCO + O=C(O)c1cccc(Cl)c1; 17.1
nitro: C=CCOC(=O)c1cccc([N+](=O)[O-])c1; C=CCO + O=C(O)c1cccc([N+](=O)[O-])c1; 18.3